Isomers (calculated, isolated molecules, 298.15 K)

C8H12OS (±0.8 kJ/mol):

| isomer | ΔH relative to the lowest isomer listed (kJ/mol) |
| --- | --- |
| O=C(/C=C\S)CC1CCC1 | 0.0 |
| O=C(/C=C/S)CC1CCC1 | 8.3 |

C4H3ClF3NO2 (±2 kJ/mol):

| isomer | ΔH relative to the lowest isomer listed (kJ/mol) |
| --- | --- |
| O=C1N[C@H](Cl)[C@H]1OC(F)(F)F | 0.0 |
| N#C[C@](O)(CCl)OC(F)(F)F | 8.3 |
| O=C(CC(F)(F)F)O/N=C\Cl | 104.0 |

C13H12F4 (±1.1 kJ/mol):

| isomer | ΔH relative to the lowest isomer listed (kJ/mol) |
| --- | --- |
| FC/C=C/[C@H]1C[C@@H]1c1ccc(C(F)(F)F)cc1 | 0.0 |
| FC/C=C/[C@H]1C[C@H]1c1ccc(C(F)(F)F)cc1 | 3.4 |
| FC/C=C\[C@H]1C[C@@H]1c1ccc(C(F)(F)F)cc1 | 6.1 |
| FC/C=C\[C@H]1C[C@H]1c1ccc(C(F)(F)F)cc1 | 10.7 |

C5H8BNO5 (±0.9 kJ/mol):

| isomer | ΔH relative to the lowest isomer listed (kJ/mol) |
| --- | --- |
| CC(=O)O[C@H]1NC(=O)[C@@H]1B(O)O | 0.0 |
| CC(=O)O[C@H]1NC(=O)[C@H]1B(O)O | 3.8 |

C5H7FO3 (±1.7 kJ/mol):

| isomer | ΔH relative to the lowest isomer listed (kJ/mol) |
| --- | --- |
| O=C(O)C/C=C(\O)CF | 0.0 |
| COCC(=O)CC(=O)F | 39.7 |
| CC(=O)O[C@H]1O[C@H]1CF | 101.8 |

C8H9NO2 (±0.9 kJ/mol):

| isomer | ΔH relative to the lowest isomer listed (kJ/mol) |
| --- | --- |
| C#C[C@H]1C(=O)NC(=O)[C@@H]1CC | 0.0 |
| C#C[C@H]1C(=O)NC(=O)[C@H]1CC | 3.3 |